## Bonds broken and formed, calculated (gas phase, 298.15 K, bond dissociation enthalpies in kJ/mol, machine-learned potential, ±2 kJ/mol)

CC(=O)Nc1cc(Cc2ccccc2)[nH]n1 + hydrogen sulfide, S → Sc1cc(Cc2ccccc2)[nH]n1 + acetamide, CC(N)=O: ΔH 16.3 kJ/mol
  broken: C-N in CC(=O)Nc1cc(Cc2ccccc2)[nH]n1 488.1, S-H in hydrogen sulfide, S 380.5
  formed: C-S in Sc1cc(Cc2ccccc2)[nH]n1 385.4, N-H in acetamide, CC(N)=O 466.9

CCc1ccc2cc(C(F)(F)F)oc2c1 + hydrogen fluoride, F → Fc1ccc2cc(C(F)(F)F)oc2c1 + ethane, CC: ΔH 50.4 kJ/mol
  broken: C-C in CCc1ccc2cc(C(F)(F)F)oc2c1 430.2, F-H in hydrogen fluoride, F 570.3
  formed: C-F in Fc1ccc2cc(C(F)(F)F)oc2c1 527.3, C-H in ethane, CC 422.8

CC(CC(N)=O)CC(=O)O + hydrogen fluoride, F → CC(CF)CC(=O)O + formamide, NC=O: ΔH 75.9 kJ/mol
  broken: C-C in CC(CC(N)=O)CC(=O)O 374.4, F-H in hydrogen fluoride, F 570.3
  formed: C-F in CC(CF)CC(=O)O 476.2, C-H in formamide, NC=O 392.6

CSCNC(=O)CCO + hydrogen chloride, Cl → O=C(CCO)NCSCCl + hydrogen, [H][H]: ΔH 73.6 kJ/mol
  broken: C-H in CSCNC(=O)CCO 395.4, Cl-H in hydrogen chloride, Cl 431.1
  formed: C-Cl in O=C(CCO)NCSCCl 317.5, H-H in hydrogen, [H][H] 435.4